Computed isomers (isolated molecules, 298.15 K)

C12H20N4 (±0.3 kcal/mol)

isomer: relative enthalpy (kcal/mol)
C[C@H](c1ncn[nH]1)[C@@H]1C[C@H]2CCC[C@H]2CN1: 0.4
C[C@H](c1ncn[nH]1)[C@H]1C[C@@H]2CCC[C@@H]2CN1: 0.4
C[C@H](c1ncn[nH]1)[C@H]1C[C@H]2CCC[C@H]2CN1: 2.3
C[C@H](c1ncn[nH]1)[C@H]1C[C@H]2CCC[C@@H]2CN1: 0.0

C9H20N2 (±0.5 kcal/mol)

CN(C)[C@H]1CC[C@H](N(C)C)C1: 13.4
CN(C)[C@H]1CCC[C@@H](CN)C1: 0.0
CN(C)[C@@H]1CC[C@@H](CN)CC1: 0.2

C5H5F5O3 (±0.6 kcal/mol)

O=C(COC(F)(F)F)OCC(F)F: 6.7
O=C(CC(F)F)OCOC(F)(F)F: 0.0
O=C(OCC(F)F)OCC(F)(F)F: 2.0